## Enthalpies of isomers, computed (gas phase, 298.15 K)

### C12H19N5OS (±0.8 kcal/mol)

isomer: enthalpy above the lowest of these (kcal/mol)
C1CC[C@H]2[C@H](C1)CS[C@@H]1NCC[C@@]12Oc1nnn[nH]1: 23.7
O=C(N[C@H]1CCC[C@H]2CCCCN[C@H]21)c1nnsn1: 0.0

### C10H12O (±0.2 kcal/mol)

C#C[C@H]1C[C@@H](C=C)CCC1=O: 1.0
C#C[C@H]1C[C@H](C=C)CCC1=O: 0.0

### C11H11F3N2O (±0.7 kcal/mol)

FC(F)(F)[C@H]1CCO[C@@H]1/N=C/c1ccccn1: 13.2
O=C(Nc1ccccc1)NC1(C(F)(F)F)CC1: 0.0

### C3H5BrN2O (±0.3 kcal/mol)

NC(=O)[C@H]1N[C@@H]1Br: 20.0
N=C(Br)CC(N)=O: 0.0

### C9H14O2 (±0.5 kcal/mol)

CO[C@H]1CCC=C[C@@H]1[C@@H]1CO1: 57.4
CO[C@@H]1C=C[C@H](CCO)C=C1: 46.4
C[C@H]1CCC=C[C@@H]1CC(=O)O: 0.0

### C12H17N5O3S2 (±0.3 kcal/mol)

N#C[C@H]1C[C@@H]2CCCC[C@@]2(OCc2[nH]nnc2S(N)(=O)=O)S1: 5.1
N#C[C@H]1C[C@H]2CCCC[C@@]2(OCc2[nH]nnc2S(N)(=O)=O)S1: 4.3
N#C[C@H]1C[C@@H]2CCCC[C@]2(OCc2[nH]nnc2S(N)(=O)=O)S1: 2.4
N#C[C@H]1C[C@H]2CCCC[C@]2(OCc2[nH]nnc2S(N)(=O)=O)S1: 0.0

### C8H17NS (±0.2 kcal/mol)

CS[C@H]1CCC[C@H]1N(C)C: 0.9
CS[C@H]1CCC[C@@H]1N(C)C: 0.0

### C12H13NO2 (±0.2 kcal/mol)

COc1ccc(/C=C\C=C/C(N)=O)cc1: 4.6
COc1ccc(/C=C\C=C\C(N)=O)cc1: 2.6
COc1ccc(/C=C/C=C\C(N)=O)cc1: 1.1
COc1ccc(/C=C/C=C/C(N)=O)cc1: 0.0